# Heats of reaction, calculated (gas phase, 298.15 K, ±0.03 eV)

reaction: type | heat of reaction (eV) | Gibbs energy of reaction (eV)
- CC=CCC(O)C(O)c1cccs1 -> CC#CCC(O)C(O)c1cccs1 + hydrogen ([H][H]): reverse of the hydrogenation of the C#C bond to C=C | 1.614 | 1.166